Conformers of C=C(C)[C@@H]1O[C@H]1c1ccc(Cl)cc1 (calculated, gas phase, atoms numbered as in the SMILES, hydrogens last, machine-learned potential, ±0.004 eV)

conformer,shape,relative energy (eV)
1,C1-C2-C4-O5 0°; O5-C6-C7-C8 -161°,0.000
2,C1-C2-C4-O5 112°; O5-C6-C7-C8 -163°,0.072